**Computed conformers of O=C(O)/C=C\CO (gas phase, atoms numbered as in the SMILES, hydrogens last, ±0.1 kcal/mol)**

conformer  shape                                                                                                energy above the lowest (kcal/mol)
1          O1-C2-O3-H8 0°; O1-C2-C4-C5 11°; C4-C5-C6-O7 -66°; C5-C6-O7-H13 72°; hydrogen bond O7-H···O1 1.97 Å  0.00
2          O1-C2-O3-H8 0°; O1-C2-C4-C5 0°; C4-C5-C6-O7 180°; C5-C6-O7-H13 -178°                                 0.81
3          O1-C2-O3-H8 0°; O1-C2-C4-C5 -5°; C4-C5-C6-O7 -167°; C5-C6-O7-H13 78°                                 1.51